Calculated proton affinities of CSC(C)(C)CN (gas phase, 298.15 K, ±0.019 eV)

| ion formed | atom | proton affinity (eV) |
| --- | --- | --- |
| CSC(C)(C)C[NH3+] | N | 9.741 |
| C[SH+]C(C)(C)CN | S | 9.226 |